Enthalpies of isomers (calculated, gas phase, 298.15 K):

C4H6O4 (±0.4 kcal/mol):

{"isomer": "CC(=O)[C@@H]1COOO1", "relative_enthalpy_kcal_per_mol": 67.4}
{"isomer": "C1OO[C@@H]([C@@H]2CO2)O1", "relative_enthalpy_kcal_per_mol": 47.8}
{"isomer": "CC(=O)[C@@H]1OCOO1", "relative_enthalpy_kcal_per_mol": 21.4}
{"isomer": "CC(=O)O[C@@H]1COO1", "relative_enthalpy_kcal_per_mol": 20.2}
{"isomer": "O=C(O)C1COOC1", "relative_enthalpy_kcal_per_mol": 0.0}

C7H13ClFNO2S (±0.6 kcal/mol):

{"isomer": "CS(=O)(=O)[C@@]1(Cl)CC[C@@H](F)CNC1", "relative_enthalpy_kcal_per_mol": 6.7}
{"isomer": "C[C@@]1(N)[C@@H](CO)[C@H](O)[C@@H](F)[C@]1(S)Cl", "relative_enthalpy_kcal_per_mol": 0.0}

C7H7F3O4 (±0.2 kcal/mol):

{"isomer": "C=CO[C@@H](/C=C/OC(F)(F)F)C(=O)O", "relative_enthalpy_kcal_per_mol": 0.2}
{"isomer": "C=CO[C@@H](/C=C\\OC(F)(F)F)C(=O)O", "relative_enthalpy_kcal_per_mol": 0.0}

C7H12F4N2O2S (±0.3 kcal/mol):

{"isomer": "NC[C@@]1(OC(F)(F)F)CO[C@@H](F)C[C@@H](N)S1", "relative_enthalpy_kcal_per_mol": 1.8}
{"isomer": "NC[C@@]1(OC(F)(F)F)CO[C@@H](F)C[C@H](N)S1", "relative_enthalpy_kcal_per_mol": 1.8}
{"isomer": "NC[C@@]1(OC(F)(F)F)CO[C@H](F)C[C@H](N)S1", "relative_enthalpy_kcal_per_mol": 1.4}
{"isomer": "NC[C@@]1(OC(F)(F)F)CO[C@H](F)C[C@@H](N)S1", "relative_enthalpy_kcal_per_mol": 0.0}

C13H25NO2S (±0.3 kcal/mol):

{"isomer": "CCO[C@@]12COCS[C@H]1C[C@H](C(C)(C)C)CN2", "relative_enthalpy_kcal_per_mol": 6.3}
{"isomer": "CCO[C@@]12COCS[C@@H]1C[C@H](C(C)(C)C)CN2", "relative_enthalpy_kcal_per_mol": 6.0}
{"isomer": "CCO[C@@]12COCS[C@H]1C[C@@H](C(C)(C)C)CN2", "relative_enthalpy_kcal_per_mol": 1.2}
{"isomer": "CCO[C@@]12COCS[C@@H]1C[C@@H](C(C)(C)C)CN2", "relative_enthalpy_kcal_per_mol": 0.0}

C5H8ClN (±0.17 kcal/mol):

{"isomer": "CC/N=C\\C=C/Cl", "relative_enthalpy_kcal_per_mol": 4.4}
{"isomer": "CC/N=C\\C=C\\Cl", "relative_enthalpy_kcal_per_mol": 3.7}
{"isomer": "CC/N=C/C=C\\Cl", "relative_enthalpy_kcal_per_mol": 0.1}
{"isomer": "CC/N=C/C=C/Cl", "relative_enthalpy_kcal_per_mol": 0.0}

C12H17P (±0.6 kcal/mol):

{"isomer": "C/C(=C/Cc1ccccc1)P(C)C", "relative_enthalpy_kcal_per_mol": 0.4}
{"isomer": "CP(C)C/C=C/Cc1ccccc1", "relative_enthalpy_kcal_per_mol": 0.0}

C9H11NO3 (±0.6 kcal/mol):

{"isomer": "CCCOc1cccc([N+](=O)[O-])c1", "relative_enthalpy_kcal_per_mol": 70.5}
{"isomer": "COC(=O)COc1cccc(N)c1", "relative_enthalpy_kcal_per_mol": 9.0}
{"isomer": "NCc1cccc(OCC(=O)O)c1", "relative_enthalpy_kcal_per_mol": 4.6}
{"isomer": "CC(=O)Oc1cccc(OCN)c1", "relative_enthalpy_kcal_per_mol": 4.5}
{"isomer": "NC(=O)COc1cccc(CO)c1", "relative_enthalpy_kcal_per_mol": 3.8}
{"isomer": "CC(=O)Nc1cccc(OCO)c1", "relative_enthalpy_kcal_per_mol": 0.0}